# Vibrations of C[Si](C)(C)/C=C/[C@H]1C[C@H]1S(C)(=O)=O, C9H18O2SSi (computed, gas phase, harmonic)

Frequencies (harmonic, cm-1): 19, 38, 56, 78, 104, 154, 156, 171, 178, 179, 189, 202, 208, 225, 238, 264, 297, 316, 341, 363, 418, 458, 526, 552, 622, 676, 687, 701, 703, 735, 757, 779, 788, 828, 844, 856, 863, 870, 888, 927, 971, 979, 1014, 1029, 1077, 1088, 1124, 1158, 1180, 1210, 1264, 1287, 1289, 1297, 1331, 1342, 1353, 1377, 1394, 1458, 1460, 1460, 1462, 1465, 1470, 1471, 1478, 1487, 1658, 3025, 3027, 3027, 3056, 3090, 3107, 3108, 3110, 3110, 3113, 3114, 3151, 3159, 3165, 3168, 3170, 3189, 3250
Zero-point energy: 670 kJ/mol
Entropy at 298.15 K (vibrations below 60 cm^-1 counted as 60): 552.5 J/(mol K)
Rotational constants (GHz): 1.190, 0.297, 0.276